## Electron affinities of radicals, computed (isolated molecules, 298.15 K, ±2 kJ/mol)

radical	anion	electron affinity (kJ/mol)
N#CC1=CC=C(CN)[N]1	N#Cc1ccc(CN)[n-]1	299.3
[O]P(=O)(O)OP(=O)(O)OCC(F)F	O=P([O-])(O)OP(=O)(O)OCC(F)F	537.5
[O]P(=O)(OCC(F)F)OP(=O)(O)O	O=P(O)(O)OP(=O)([O-])OCC(F)F	545.4
Cc1nccn1[C](F)C(N)=O	Cc1nccn1[C-](F)C(N)=O	202.8
Cc1nccn1C(F)C([NH])=O	Cc1nccn1C(F)C([NH-])=O	355.3
[CH2]S(=O)(=O)C=Cc1ccc(OC)cc1	[CH2-]S(=O)(=O)C=Cc1ccc(OC)cc1	225.4
[NH]c1ccc(C2C=CC=C2)cc1	[NH-]c1ccc(C2C=CC=C2)cc1	158.6
O=C[CH]CC(=O)CCO	O=C[CH-]CC(=O)CCO	259.2
O=CC[CH]C(=O)CCO	O=CC[CH-]C(=O)CCO	255.8
O=CCCC(=O)[CH]CO	O=CCCC(=O)[CH-]CO	235.4
[O]CCC(=O)CCC=O	O=CCCC(=O)CC[O-]	247.4